Bonds broken and formed, calculated (isolated molecules, 298.15 K, bond dissociation enthalpies in kcal/mol, ±0.5 kcal/mol)

O=CNC(=S)NCF + methane, C → CCF + NC(=S)NC=O; broken C-N in O=CNC(=S)NCF 86.3, C-H in methane, C 104.7; formed C-C in CCF 92.8, N-H in NC(=S)NC=O 98.9; ΔH 191.0 - 191.7 = -0.7 kcal/mol